**Tautomeric equilibria, calculated (isolated molecules, 298.15 K, machine-learned potential, ±0.02 eV)**

{"tautomer_a": "C=C(O)OC1COC(=C(C)O)C1", "tautomer_b": "CC(=O)OC1COC(C(C)=O)C1", "delta_h_a_to_b_ev": -1.499, "delta_g_a_to_b_ev": -1.512}
{"tautomer_a": "C=C(O)OC1COC(C(=C)O)C1", "tautomer_b": "CC(=O)OC1COC(C(C)=O)C1", "delta_h_a_to_b_ev": -1.690, "delta_g_a_to_b_ev": -1.735}
{"tautomer_a": "C=C(O)C1CC(OC(C)=O)CO1", "tautomer_b": "CC(=O)OC1COC(C(C)=O)C1", "delta_h_a_to_b_ev": -0.544, "delta_g_a_to_b_ev": -0.546}
{"tautomer_a": "CC(=O)OC1COC(=C(C)O)C1", "tautomer_b": "CC(=O)OC1COC(C(C)=O)C1", "delta_h_a_to_b_ev": -0.367, "delta_g_a_to_b_ev": -0.351}